Computed proton affinities (gas phase, 298.15 K, machine-learned potential, ±2 kJ/mol)

CS(=O)(=O)c1nc(N)cs1:

ion formed: atom; proton affinity (kJ/mol)
- CS(=O)(=O)c1[nH+]c(N)cs1: N; 885.0
- CS(=O)(=O)c1nc([NH3+])cs1: N; 834.5
- CS(=O)(=[OH+])c1nc(N)cs1: O; 823.1

CS(=O)(=O)c1nc(S)cs1:

- CS(=O)(=O)c1[nH+]c(S)cs1: N; 869.0
- CS(=O)(=[OH+])c1nc(S)cs1: O; 806.0
- CS(=O)(=O)c1nc([SH2+])cs1: S; 751.6

CSc1csc(C(=O)O)n1:

- CSc1csc(C(=O)O)[nH+]1: N; 900.4
- CSc1csc(C(O)=[OH+])n1: O; 837.0
- C[SH+]c1csc(C(=O)O)n1: S; 813.8
- CSc1csc(C(=O)[OH2+])n1: O; 753.1